**Calculated deprotonation enthalpies (gas phase, 298.15 K, ±0.5 kcal/mol)**

CS(=O)(=O)N1CCCCC1=O:

ion formed: atom, deprotonation enthalpy (kcal/mol)
- CS(=O)(=O)N1CCC[CH-]C1=O: C, 357.0
- [CH2-]S(=O)(=O)N1CCCCC1=O: C, 361.2

Cc1cccc(C(N)=O)c1C(F)(F)F:

- Cc1cccc(C([NH-])=O)c1C(F)(F)F: N, 351.8

NCCOC(=O)CC(=O)O:

- NCCOC(=O)CC(=O)[O-]: O, 332.4
- NCCOC(=O)[CH-]C(=O)O: C, 336.0